# Conformers (calculated, gas phase, atoms numbered as in the SMILES, hydrogens last, from a machine-learned potential, ±0.004 eV)

## COCCCN[N+](=O)[O-]

conformer	shape	energy above the lowest (eV)
1	C1-O2-C3-C4 -180°; O2-C3-C4-C5 -65°; C3-C4-C5-N6 70°; C4-C5-N6-N7 -172°; C5-N6-N7-O8 -23°; hydrogen bond N6-H···O2 2.02 Å	0.000
2	C1-O2-C3-C4 178°; O2-C3-C4-C5 57°; C3-C4-C5-N6 -73°; C4-C5-N6-N7 -71°; C5-N6-N7-O8 156°; hydrogen bond N6-H···O2 2.13 Å	0.007
3	C1-O2-C3-C4 82°; O2-C3-C4-C5 66°; C3-C4-C5-N6 -67°; C4-C5-N6-N7 175°; C5-N6-N7-O8 -160°; hydrogen bond N6-H···O2 2.04 Å	0.069
4	C1-O2-C3-C4 -73°; O2-C3-C4-C5 -43°; C3-C4-C5-N6 -44°; C4-C5-N6-N7 -62°; C5-N6-N7-O8 -27°	0.085

## COCCC[Si](C)(C)C

conformer	shape	energy above the lowest (eV)
1	C1-O2-C3-C4 180°; O2-C3-C4-C5 180°; C3-C4-C5-Si6 180°; C4-C5-Si6-C7 -60°	0.000
2	C1-O2-C3-C4 -178°; O2-C3-C4-C5 63°; C3-C4-C5-Si6 -180°; C4-C5-Si6-C7 180°	0.001
3	C1-O2-C3-C4 176°; O2-C3-C4-C5 -71°; C3-C4-C5-Si6 68°; C4-C5-Si6-C7 155°	0.023
4	C1-O2-C3-C4 179°; O2-C3-C4-C5 -55°; C3-C4-C5-Si6 -60°; C4-C5-Si6-C7 -162°	0.024
5	C1-O2-C3-C4 68°; O2-C3-C4-C5 56°; C3-C4-C5-Si6 -178°; C4-C5-Si6-C7 -59°	0.044